**Conformers of CC(C)(C)[C@@H]1N[C@H](Nc2ccsc2)C[C@@H]1C(F)F, computed (isolated molecules, atoms numbered as in the SMILES, hydrogens last, machine-learned potential, ±0.4 kJ/mol)**

conformer  shape                                                                       ΔE (kJ/mol)
1          C1-C2-C5-N6 50°; N6-C7-N8-C9 61°; C7-N8-C9-C10 -177°; C14-C15-C16-F17 -53°  0.0
2          C1-C2-C5-N6 51°; N6-C7-N8-C9 66°; C7-N8-C9-C10 -160°; C14-C15-C16-F17 65°   0.6
3          C1-C2-C5-N6 52°; N6-C7-N8-C9 79°; C7-N8-C9-C10 159°; C14-C15-C16-F17 -55°   0.7
4          C1-C2-C5-N6 -61°; N6-C7-N8-C9 73°; C7-N8-C9-C10 161°; C14-C15-C16-F17 161°  1.3
5          C1-C2-C5-N6 -64°; N6-C7-N8-C9 157°; C7-N8-C9-C10 26°; C14-C15-C16-F17 164°  2.4